Computed conformers of C1C[C@H]2NCO[C@@H]2N1 (gas phase, atoms numbered as in the SMILES, hydrogens last, machine-learned potential, ±0.004 eV)

| conformer | shape | ΔE (eV) |
| --- | --- | --- |
| 1 | differs in other angles | 0.000 |
| 2 | differs in other angles | 0.039 |
| 3 | differs in other angles | 0.098 |